Enthalpies of homolysis (computed, gas phase, 298.15 K, ±2 kJ/mol)

**CSc1nc(-c2ccccc2)cs1**

bond: radicals formed; enthalpy of homolysis (kJ/mol)
C-S: [CH3] (methyl radical) + [S]c1nc(-c2ccccc2)cs1; 281
C-S: C[S] + [c]1nc(-c2ccccc2)cs1; 364
C-C: CSc1n[c]cs1 + [c]1ccccc1 (phenyl radical); 508
C-H: [CH2]Sc1nc(-c2ccccc2)cs1 + [H] (hydrogen atom); 399
C-H: CSc1nc(-c2[c]cccc2)cs1 + [H] (hydrogen atom); 469
C-H: CSc1nc(-c2c[c]ccc2)cs1 + [H] (hydrogen atom); 471
C-H: CSc1nc(-c2cc[c]cc2)cs1 + [H] (hydrogen atom); 473
C-H: CSc1nc(-c2ccccc2)[c]s1 + [H] (hydrogen atom); 493

**CC(=O)NCNC(=O)OCC(F)(F)F**

C-C: [CH3] (methyl radical) + O=[C]NCNC(=O)OCC(F)(F)F; 377
C-N: C[C]=O (acetyl radical) + [NH]CNC(=O)OCC(F)(F)F; 415
C-N: CC([NH])=O + [CH2]NC(=O)OCC(F)(F)F; 394
C-N: [CH2]NC(C)=O + [NH]C(=O)OCC(F)(F)F; 400
C-N: CC(=O)NC[NH] + O=[C]OCC(F)(F)F; 445
C-O: CC(=O)NCN[C]=O + [O]CC(F)(F)F; 420
C-O: CC(=O)NCNC([O])=O + [CH2]C(F)(F)F; 372
C-C: [CH2]OC(=O)NCNC(C)=O + F[C](F)F; 404
C-F: CC(=O)NCNC(=O)OC[C](F)F + [F] (fluorine atom); 532
C-H: [CH2]C(=O)NCNC(=O)OCC(F)(F)F + [H] (hydrogen atom); 412
N-H: CC(=O)[N]CNC(=O)OCC(F)(F)F + [H] (hydrogen atom); 461
C-H: CC(=O)N[CH]NC(=O)OCC(F)(F)F + [H] (hydrogen atom); 395
N-H: CC(=O)NC[N]C(=O)OCC(F)(F)F + [H] (hydrogen atom); 468
C-H: CC(=O)NCNC(=O)O[CH]C(F)(F)F + [H] (hydrogen atom); 418

**CC(=O)N1CCC(CN)CC1**

C-C: [CH3] (methyl radical) + NCC1CCN([C]=O)CC1; 359
C-N: C[C]=O (acetyl radical) + NCC1CC[N]CC1; 384
C-C: CC(=O)N1CC[CH]CC1 + [CH2]N; 343
C-N: [CH2]C1CCN(C(C)=O)CC1 + [NH2] (amino radical); 359
C-H: [CH2]C(=O)N1CCC(CN)CC1 + [H] (hydrogen atom); 415
C-H: CC(=O)N1[CH]CC(CN)CC1 + [H] (hydrogen atom); 396
C-H: CC(=O)N1C[CH]C(CN)CC1 + [H] (hydrogen atom); 421
C-H: CC(=O)N1CC[C](CN)CC1 + [H] (hydrogen atom); 408
C-H: CC(=O)N1CCC([CH]N)CC1 + [H] (hydrogen atom); 386
N-H: CC(=O)N1CCC(C[NH])CC1 + [H] (hydrogen atom); 415

**COC=Cc1ccncc1**

C-O: [CH3] (methyl radical) + [O]C=Cc1ccncc1; 242
C-O: C[O] (methoxy radical) + [CH]=Cc1ccncc1; 423
C-C: [CH]=COC + [c]1ccncc1; 490
C-H: [CH2]OC=Cc1ccncc1 + [H] (hydrogen atom); 412
C-H: CO[C]=Cc1ccncc1 + [H] (hydrogen atom); 456
C-H: COC=[C]c1ccncc1 + [H] (hydrogen atom); 445
C-H: COC=Cc1[c]cncc1 + [H] (hydrogen atom); 469
C-H: COC=Cc1c[c]ncc1 + [H] (hydrogen atom); 449